# Bonds broken and formed (computed, gas phase, 298.15 K, bond dissociation enthalpies in kcal/mol, ±0.6 kcal/mol)

O=C(O)c1cc2ccc(O)cc2o1 + chlorine (ClCl) -> O=C(O)c1oc2cc(O)ccc2c1Cl + hydrogen chloride (Cl): ΔH -25.0 kcal/mol
  broken: C-H in O=C(O)c1cc2ccc(O)cc2o1 120.9, Cl-Cl in chlorine (ClCl) 57.8
  formed: C-Cl in O=C(O)c1oc2cc(O)ccc2c1Cl 100.7, H-Cl in hydrogen chloride (Cl) 103.0

O=C(O)c1cc2ccc(S)cc2o1 + hydrogen peroxide (OO) -> Oc1cc2ccc(S)cc2o1 + O=C(O)O: ΔH -68.6 kcal/mol
  broken: C-C in O=C(O)c1cc2ccc(S)cc2o1 112.1, O-O in hydrogen peroxide (OO) 50.1
  formed: C-O in Oc1cc2ccc(S)cc2o1 119.6, C-O in O=C(O)O 111.2